Computed reaction enthalpies from bond strengths (gas phase, 298.15 K, bond dissociation enthalpies in kcal/mol, machine-learned potential, ±0.5 kcal/mol)

COC(=O)C=C=CCS + Cl -> COC(=O)C=C=CC(S)Cl + [H][H]; broken C-H in COC(=O)C=C=CCS 84.9, Cl-H in Cl 103.0; formed C-Cl in COC(=O)C=C=CC(S)Cl 65.7, H-H in [H][H] 104.1; ΔH 187.9 - 169.8 = 18.1 kcal/mol

C#CC1CCC(Oc2ccccc2)C1 + Br -> BrC1CCC(Oc2ccccc2)C1 + C#C; broken C-C in C#CC1CCC(Oc2ccccc2)C1 122.2, Br-H in Br 87.2; formed C-Br in BrC1CCC(Oc2ccccc2)C1 69.2, C-H in C#C 133.2; ΔH 209.4 - 202.4 = 7.0 kcal/mol

C#CCC(=O)COC + C -> CCOC + C#CCC=O; broken C-C in C#CCC(=O)COC 79.8, C-H in C 104.7; formed C-C in CCOC 87.2, C-H in C#CCC=O 90.2; ΔH 184.5 - 177.4 = 7.1 kcal/mol